Calculated enthalpies of isomers of C16H21N2O2PS (gas phase, 298.15 K, machine-learned potential, ±1.3 kJ/mol):

isomer: ΔH relative to the lowest isomer listed (kJ/mol)
- CC(=O)N/C(=C/[C@@H](C)c1cncc(P(C)C)c1)C(=O)[C@@H]1CS1: 21
- CC(=O)N/C(=C\[C@@H](C)c1cncc(P(C)C)c1)C(=O)[C@@H]1CS1: 3
- CC(=O)N/C(=C\[C@@H](C)c1cncc(P(C)C)c1)C(=O)[C@H]1CS1: 0